Computed conformers (isolated molecules, atoms numbered as in the SMILES, hydrogens last, ±0.1 kcal/mol):

[SiH3][C@H](Br)Cc1cccs1:

{"conformer": "1", "shape": "Si1-C2-C4-C5 -57°; C2-C4-C5-C6 108°", "delta_e_kcal_per_mol": 0.00}
{"conformer": "2", "shape": "Si1-C2-C4-C5 -178°; C2-C4-C5-C6 -109°", "delta_e_kcal_per_mol": 0.65}
{"conformer": "3", "shape": "Si1-C2-C4-C5 49°; C2-C4-C5-C6 83°", "delta_e_kcal_per_mol": 0.80}

C#CC[C@H]1C[C@@H]1/C=C/c1ccco1:

{"conformer": "1", "shape": "C2-C3-C4-C5 -35°; C5-C6-C7-C8 146°; C7-C8-C9-C10 -180°", "delta_e_kcal_per_mol": 0.00}
{"conformer": "2", "shape": "C2-C3-C4-C5 -36°; C5-C6-C7-C8 17°; C7-C8-C9-C10 -179°", "delta_e_kcal_per_mol": 1.17}
{"conformer": "3", "shape": "C2-C3-C4-C5 -36°; C5-C6-C7-C8 -91°; C7-C8-C9-C10 180°", "delta_e_kcal_per_mol": 1.52}
{"conformer": "4", "shape": "C2-C3-C4-C5 -156°; C5-C6-C7-C8 -99°; C7-C8-C9-C10 180°", "delta_e_kcal_per_mol": 1.68}
{"conformer": "5", "shape": "C2-C3-C4-C5 84°; C5-C6-C7-C8 -34°; C7-C8-C9-C10 180°", "delta_e_kcal_per_mol": 2.09}

C#CC[C@H]1C[C@@H]1/C=C\c1ccco1:

{"conformer": "1", "shape": "C2-C3-C4-C5 -34°; C5-C6-C7-C8 149°; C7-C8-C9-C10 -178°", "delta_e_kcal_per_mol": 0.00}
{"conformer": "2", "shape": "C2-C3-C4-C5 -38°; C5-C6-C7-C8 169°; C7-C8-C9-C10 18°", "delta_e_kcal_per_mol": 0.20}
{"conformer": "3", "shape": "C2-C3-C4-C5 -150°; C5-C6-C7-C8 165°; C7-C8-C9-C10 25°", "delta_e_kcal_per_mol": 0.23}
{"conformer": "4", "shape": "C2-C3-C4-C5 84°; C5-C6-C7-C8 149°; C7-C8-C9-C10 -179°", "delta_e_kcal_per_mol": 0.28}
{"conformer": "5", "shape": "C2-C3-C4-C5 -154°; C5-C6-C7-C8 148°; C7-C8-C9-C10 -178°", "delta_e_kcal_per_mol": 0.42}